## Calculated bond strengths (isolated molecules, 298.15 K, some bonds left out, from a machine-learned potential, ±0.02 eV)

### CC(=O)C=C=CCc1ccc(N)cc1

bond  radicals formed                                   bond dissociation enthalpy (eV)
C-C   methyl radical, [CH3] + Nc1ccc(CC=C=C[C]=O)cc1    3.744
C-C   acetyl radical, C[C]=O + [CH]=C=CCc1ccc(N)cc1     3.329
C-C   [CH]=C=CC(C)=O + [CH2]c1ccc(N)cc1                 2.849
C-C   [CH2]C=C=CC(C)=O + Nc1cc[c]cc1                    3.979
C-N   CC(=O)C=C=CCc1cc[c]cc1 + amino radical, [NH2]     4.524
C-H   [CH2]C(=O)C=C=CCc1ccc(N)cc1 + hydrogen atom, [H]  4.194
C-H   CC(=O)[C]=C=CCc1ccc(N)cc1 + hydrogen atom, [H]    3.950
C-H   CC(=O)C=C=[C]Cc1ccc(N)cc1 + hydrogen atom, [H]    3.757
C-H   CC(=O)C=C=C[CH]c1ccc(N)cc1 + hydrogen atom, [H]   3.457
C-H   CC(=O)C=C=CCc1[c]cc(N)cc1 + hydrogen atom, [H]    4.884
C-H   CC(=O)C=C=CCc1c[c]c(N)cc1 + hydrogen atom, [H]    4.912
N-H   CC(=O)C=C=CCc1ccc([NH])cc1 + hydrogen atom, [H]   3.936

### CCC(O)(Cc1ccccc1)N(C)C

bond  radicals formed                                    bond dissociation enthalpy (eV)
C-C   methyl radical, [CH3] + [CH2]C(O)(Cc1ccccc1)N(C)C  3.883
C-C   ethyl radical, [CH2]C + CN(C)[C](O)Cc1ccccc1       3.499
C-O   CC[C](Cc1ccccc1)N(C)C + hydroxyl radical, [OH]     4.031
C-C   CC[C](O)N(C)C + benzyl radical, [CH2]c1ccccc1      3.084
C-C   [CH2]C(O)(CC)N(C)C + phenyl radical, [c]1ccccc1    4.418
C-N   CC[C](O)Cc1ccccc1 + C[N]C                          3.273
C-N   CCC(O)(Cc1ccccc1)[N]C + methyl radical, [CH3]      3.262
C-H   [CH2]CC(O)(Cc1ccccc1)N(C)C + hydrogen atom, [H]    4.313
C-H   C[CH]C(O)(Cc1ccccc1)N(C)C + hydrogen atom, [H]     4.250
O-H   CCC([O])(Cc1ccccc1)N(C)C + hydrogen atom, [H]      4.561
C-H   CCC(O)([CH]c1ccccc1)N(C)C + hydrogen atom, [H]     3.813
C-H   CCC(O)(Cc1[c]cccc1)N(C)C + hydrogen atom, [H]      4.841
C-H   CCC(O)(Cc1c[c]ccc1)N(C)C + hydrogen atom, [H]      4.830
C-H   CCC(O)(Cc1cc[c]cc1)N(C)C + hydrogen atom, [H]      4.886
C-H   [CH2]N(C)C(O)(CC)Cc1ccccc1 + hydrogen atom, [H]    3.942

### c1nnc2cc(COc3nnsn3)ccc2n1

bond  radicals formed                                    bond dissociation enthalpy (eV)
C-C   [c]1ccc2ncnnc2c1 + [CH2]Oc1nnsn1                   4.453
C-O   [O]Cc1ccc2ncnnc2c1 + [c]1nnsn1                     4.754
C-H   [c]1nnc2cc(COc3nnsn3)ccc2n1 + hydrogen atom, [H]   4.790
C-H   [c]1c(COc2nnsn2)ccc2ncnnc12 + hydrogen atom, [H]   5.017
C-H   [CH](Oc1nnsn1)c1ccc2ncnnc2c1 + hydrogen atom, [H]  3.715
C-H   [c]1cc2ncnnc2cc1COc1nnsn1 + hydrogen atom, [H]     4.929
C-H   [c]1cc(COc2nnsn2)cc2nncnc12 + hydrogen atom, [H]   5.001

### O=C(O)NC1CCC1

bond  radicals formed                        bond dissociation enthalpy (eV)
C-O   O=[C]NC1CCC1 + hydroxyl radical, [OH]  4.737
C-N   O=[C]O + [NH]C1CCC1                    4.397
C-N   [NH]C(=O)O + [CH]1CCC1                 4.327
O-H   [O]C(=O)NC1CCC1 + hydrogen atom, [H]   4.765
N-H   O=C(O)[N]C1CCC1 + hydrogen atom, [H]   4.670
C-H   O=C(O)N[C]1CCC1 + hydrogen atom, [H]   4.146
C-H   O=C(O)NC1[CH]CC1 + hydrogen atom, [H]  4.379
C-H   O=C(O)NC1C[CH]C1 + hydrogen atom, [H]  4.375

### COCC(=NCC(C)C)OC

bond  radicals formed                              bond dissociation enthalpy (eV)
C-O   methyl radical, [CH3] + COC(C[O])=NCC(C)C    3.640
C-O   methoxy radical, C[O] + [CH2]C(=NCC(C)C)OC   3.312
C-C   [CH2]OC + CO[C]=NCC(C)C                      3.831
C-N   COCC(=[N])OC + [CH2]C(C)C                    3.524
C-C   [CH2]N=C(COC)OC + isopropyl radical, C[CH]C  3.369
C-C   C[CH]CN=C(COC)OC + methyl radical, [CH3]     3.878
C-O   COC[C]=NCC(C)C + methoxy radical, C[O]       4.116
C-O   COCC([O])=NCC(C)C + methyl radical, [CH3]    3.116
C-H   [CH2]OCC(=NCC(C)C)OC + hydrogen atom, [H]    4.194
C-H   CO[CH]C(=NCC(C)C)OC + hydrogen atom, [H]     3.801
C-H   COCC(=N[CH]C(C)C)OC + hydrogen atom, [H]     3.815
C-H   COCC(=NC[C](C)C)OC + hydrogen atom, [H]      4.233
C-H   [CH2]C(C)CN=C(COC)OC + hydrogen atom, [H]    4.407
C-H   [CH2]OC(COC)=NCC(C)C + hydrogen atom, [H]    4.283

### CC(C)(C)C(=O)CCC=O

bond  radicals formed                               bond dissociation enthalpy (eV)
C-C   methyl radical, [CH3] + C[C](C)C(=O)CCC=O     3.392
C-C   tert-butyl radical, C[C](C)C + O=[C]CCC=O     3.545
C-C   CC(C)(C)[C]=O + [CH2]CC=O                     3.641
C-C   [CH2]C(=O)C(C)(C)C + [CH2]C=O                 3.427
C-C   [CH2]CC(=O)C(C)(C)C + formyl radical, [CH]=O  3.716
C-H   [CH2]C(C)(C)C(=O)CCC=O + hydrogen atom, [H]   4.399
C-H   CC(C)(C)C(=O)[CH]CC=O + hydrogen atom, [H]    4.057
C-H   CC(C)(C)C(=O)C[CH]C=O + hydrogen atom, [H]    4.010
C-H   CC(C)(C)C(=O)CC[C]=O + hydrogen atom, [H]     3.911

### CC(Cl)NC(=O)c1ccccc1

bond  radicals formed                                bond dissociation enthalpy (eV)
C-C   methyl radical, [CH3] + O=C(N[CH]Cl)c1ccccc1   3.752
C-Cl  C[CH]NC(=O)c1ccccc1 + chlorine atom, [Cl]      3.423
C-N   C[CH]Cl + [NH]C(=O)c1ccccc1                    4.047
C-N   CC([NH])Cl + O=[C]c1ccccc1                     4.149
C-C   CC(Cl)N[C]=O + phenyl radical, [c]1ccccc1      4.419
C-H   [CH2]C(Cl)NC(=O)c1ccccc1 + hydrogen atom, [H]  4.441
C-H   C[C](Cl)NC(=O)c1ccccc1 + hydrogen atom, [H]    4.131
N-H   CC(Cl)[N]C(=O)c1ccccc1 + hydrogen atom, [H]    4.662
C-H   CC(Cl)NC(=O)c1[c]cccc1 + hydrogen atom, [H]    4.794
C-H   CC(Cl)NC(=O)c1c[c]ccc1 + hydrogen atom, [H]    4.898
C-H   CC(Cl)NC(=O)c1cc[c]cc1 + hydrogen atom, [H]    4.900

### NCC(CCF)Oc1ccccc1

bond  radicals formed                              bond dissociation enthalpy (eV)
C-N   amino radical, [NH2] + [CH2]C(CCF)Oc1ccccc1  3.750
C-C   [CH2]N + FCC[CH]Oc1ccccc1                    3.505
C-C   NC[CH]Oc1ccccc1 + [CH2]CF                    3.826
C-C   [CH2]C(CN)Oc1ccccc1 + [CH2]F                 3.994
C-F   [CH2]CC(CN)Oc1ccccc1 + fluorine atom, [F]    4.896
C-O   NC[CH]CCF + phenoxy radical, [O]c1ccccc1     2.987
C-O   NCC([O])CCF + phenyl radical, [c]1ccccc1     4.383
N-H   [NH]CC(CCF)Oc1ccccc1 + hydrogen atom, [H]    4.374
C-H   N[CH]C(CCF)Oc1ccccc1 + hydrogen atom, [H]    3.949
C-H   NC[C](CCF)Oc1ccccc1 + hydrogen atom, [H]     4.206
C-H   NCC([CH]CF)Oc1ccccc1 + hydrogen atom, [H]    4.362
C-H   NCC(C[CH]F)Oc1ccccc1 + hydrogen atom, [H]    4.323
C-H   NCC(CCF)Oc1[c]cccc1 + hydrogen atom, [H]     4.915
C-H   NCC(CCF)Oc1c[c]ccc1 + hydrogen atom, [H]     4.880
C-H   NCC(CCF)Oc1cc[c]cc1 + hydrogen atom, [H]     4.932